# Calculated proton affinities (isolated molecules, 298.15 K, from a machine-learned potential, ±0.03 eV)

## O=C(OCS(=O)(=O)Nc1ccc2ccccc2c1)c1cnon1

ion formed: atom | proton affinity (eV)
O=C(OCS(=O)(=O)Nc1ccc2ccccc2c1)c1cno[nH+]1: N | 8.419
O=S(=O)(COC(=[OH+])c1cnon1)Nc1ccc2ccccc2c1: O | 8.415
O=C(OCS(=O)(=O)Nc1ccc2ccccc2c1)c1c[nH+]on1: N | 8.319
O=C(OCS(=O)(=[OH+])Nc1ccc2ccccc2c1)c1cnon1: O | 8.284
O=C([OH+]CS(=O)(=O)Nc1ccc2ccccc2c1)c1cnon1: O | 7.694

## O=C(OCS(=O)(=O)c1ccccc1CC(O)O)c1n[nH]cc1NO

O=C(OCS(=O)(=O)c1ccccc1CC(O)O)c1[nH+][nH]cc1NO: N | 9.631
O=C(OCS(=O)(=O)c1ccccc1CC(O)O)c1n[nH]cc1[NH2+]O: N | 9.598
O=C(OCS(=O)(=O)c1ccccc1CC(O)[OH2+])c1n[nH]cc1NO: O | 9.445
O=S(=O)(COC(=[OH+])c1n[nH]cc1NO)c1ccccc1CC(O)O: O | 9.086
O=C(OCS(=O)(=O)c1ccccc1CC(O)O)c1n[nH]cc1N[OH2+]: O | 8.827
O=C([OH+]CS(=O)(=O)c1ccccc1CC(O)O)c1n[nH]cc1NO: O | 8.297